Torsional energies (computed, isolated molecules, the rest relaxed at each angle, atoms numbered as in the SMILES, hydrogens last, ±0.1 kcal/mol):

CSc1c[nH]c2ccccc12:

C1-S2-C3-C4 angle (degrees)  torsional energy (kcal/mol)
0                            1.6
15                           1.8
30                           2.1
45                           2.1
60                           1.6
75                           0.9
90                           0.3
105                          0.0
120                          0.3
135                          1.4
150                          2.9
165                          4.4
180                          5.1
195                          4.4
210                          2.9
225                          1.4
240                          0.3
255                          0.0
270                          0.3
285                          0.9
300                          1.6
315                          2.1
330                          2.1
345                          1.8

O=C(Br)CC1CCC1:

O1-C2-C4-C5 angle (degrees)  torsional energy (kcal/mol)
0                            0.0
15                           0.1
30                           0.6
45                           1.2
60                           1.3
75                           1.0
90                           0.4
105                          0.2
120                          0.4
135                          0.8
150                          1.4
165                          2.0
180                          2.4
195                          2.0
210                          1.4
225                          0.8
240                          0.4
255                          0.2
270                          0.4
285                          1.0
300                          1.3
315                          1.2
330                          0.6
345                          0.1